## Calculated bonds broken and formed (gas phase, 298.15 K, bond dissociation enthalpies in kcal/mol, ±0.5 kcal/mol)

CC(=O)Nc1ccc(N)[nH]1 + bromine, BrBr → CC(=O)Nc1ccc(Br)[nH]1 + NBr
Broken: C-N in CC(=O)Nc1ccc(N)[nH]1 108.2, Br-Br in bromine, BrBr 46.0
Formed: C-Br in CC(=O)Nc1ccc(Br)[nH]1 87.0, N-Br in NBr 52.1
ΔH = 154.2 - 139.1 = 15.1 kcal/mol